Computed reaction enthalpies from bond strengths (gas phase, 298.15 K, bond dissociation enthalpies in kJ/mol, from a machine-learned potential, ±2 kJ/mol)

FC(F)C(Cl)CS + [H][H] -> FC(F)CCS + Cl; broken C-Cl in FC(F)C(Cl)CS 346.6, H-H in [H][H] 435.4; formed C-H in FC(F)CCS 420.9, Cl-H in Cl 431.1; ΔH 782.0 - 852.0 = -70.0 kJ/mol

CCc1nc(CO)cs1 + OO -> OCCc1nc(CO)cs1 + O; broken C-H in CCc1nc(CO)cs1 428.0, O-O in OO 209.5; formed C-O in OCCc1nc(CO)cs1 406.2, H-O in O 496.4; ΔH 637.5 - 902.6 = -265.1 kJ/mol

CS(=O)c1ccc(F)s1 + N -> CS(=O)c1ccc(N)s1 + F; broken C-F in CS(=O)c1ccc(F)s1 515.7, N-H in N 448.6; formed C-N in CS(=O)c1ccc(N)s1 441.7, F-H in F 570.3; ΔH 964.3 - 1012.0 = -47.7 kJ/mol